Calculated positions (bohr), displacements from the relaxed shape (bohr), forces (hartree/bohr, ±0.00018) and work on the way back, half of force times distance (hartree), distorted molecules. Atoms in the order of the SMILES, hydrogens last

CC(=O)O/C=N/OC(=O)CN

Positions:
C1 7.706 3.897 -2.507
C2 5.142 3.556 -1.162
O3 4.827 5.569 0.416
O4 3.756 1.466 -1.517
C5 1.987 1.534 -0.041
N6 0.254 -1.093 -0.612
O7 -2.073 -0.704 0.976
C8 -3.490 -2.707 0.890
O9 -3.267 -4.541 -0.314
C10 -5.522 -2.256 2.377
N11 -7.772 -4.571 2.294
H12 7.102 3.372 -4.390
H13 8.669 5.150 -2.429
H14 8.661 1.863 -2.153
H15 1.080 2.890 1.034
H16 -5.122 -2.231 4.024
H17 -6.328 -0.576 1.816
H18 -8.051 -4.468 0.055
H19 -7.027 -5.999 2.655

Displacements:
C1 0.213 0.332 0.182
C2 -0.004 -0.089 -0.035
O3 0.324 0.287 0.125
O4 0.010 -0.026 0.026
C5 0.449 0.245 0.211
N6 -0.040 -0.368 0.017
O7 -0.156 -0.121 0.116
C8 -0.078 -0.030 0.289
O9 -0.299 -0.103 0.416
C10 0.187 0.114 0.083
N11 -0.287 -0.134 0.115
H12 0.113 -0.036 0.285
H13 0.079 -0.110 -0.071
H14 0.077 -0.031 0.040
H15 0.069 0.058 0.053
H16 -0.089 -0.104 -0.201
H17 0.315 0.031 0.030
H18 0.086 0.160 -0.339
H19 -0.436 0.079 0.076

Forces:
C1 -0.2390 -0.3975 -0.0365
C2 0.0933 0.1755 0.0711
O3 -0.0245 -0.1240 -0.0721
O4 0.1080 0.0393 -0.0574
C5 -0.2113 -0.1832 0.0327
N6 0.0463 0.1134 0.0428
O7 0.0794 0.0369 -0.0233
C8 0.0259 -0.0169 -0.0331
O9 0.0308 -0.0544 -0.0450
C10 -0.1719 -0.0707 -0.1126
N11 -0.0601 0.2374 -0.1291
H12 0.0082 0.0115 -0.0191
H13 0.1999 0.2848 0.0350
H14 -0.0077 0.0492 0.0005
H15 -0.0014 0.0342 0.0183
H16 0.0509 0.0109 0.2155
H17 -0.0285 0.0344 -0.0069
H18 0.0074 -0.0174 0.0863
H19 0.0941 -0.1635 0.0329

Work:
C1 0.0948
C2 0.0092
O3 0.0263
O4 0.0007
C5 0.0664
N6 0.0214
O7 0.0098
C8 0.0055
O9 0.0112
C10 0.0248
N11 0.0147
H12 0.0025
H13 0.0090
H14 0.0010
H15 -0.0014
H16 0.0245
H17 0.0041
H18 0.0157
H19 0.0257

Sum of the work: 0.3659 hartree. Energy above the relaxed shape: 0.3840 hartree

C=CC/C=C/[C@@H](CC(C)=O)OC=C

Positions:
C1 -5.484 3.704 3.153
C2 -4.924 1.925 4.783
C3 -2.993 -0.049 4.339
C4 -2.068 -0.341 1.524
C5 0.259 0.120 0.923
C6 1.062 -0.193 -1.778
C7 2.784 -2.403 -2.263
C8 5.338 -2.415 -0.826
C9 6.742 -4.841 -0.879
O10 6.027 -0.511 0.216
O11 -0.829 -0.329 -3.584
C12 -1.981 1.859 -4.199
C13 -1.684 4.212 -3.298
H14 -4.733 3.796 1.200
H15 -6.905 5.085 3.563
H16 -5.784 2.020 6.683
H17 -3.766 -1.874 4.804
H18 -1.311 0.198 5.594
H19 -3.541 -0.699 0.142
H20 1.658 0.567 2.260
H21 2.309 1.589 -2.326
H22 1.724 -4.194 -1.738
H23 3.158 -2.707 -4.265
H24 8.677 -4.532 -0.048
H25 5.774 -6.279 0.043
H26 7.006 -5.433 -2.775
H27 -3.407 1.526 -5.686
H28 -2.833 5.641 -4.113
H29 -0.333 4.548 -1.872

Displacements:
C1 0.056 -0.028 0.038
C2 -0.064 -0.042 0.004
C3 -0.039 0.039 0.035
C4 0.032 -0.071 -0.093
C5 -0.015 0.020 0.050
C6 -0.118 -0.077 0.030
C7 0.009 0.070 -0.059
C8 0.060 -0.006 0.002
C9 -0.040 -0.018 -0.018
O10 -0.016 0.006 0.002
O11 0.006 -0.003 -0.004
C12 0.061 0.022 0.046
C13 0.023 0.053 0.027
H14 0.002 -0.005 -0.036
H15 0.012 -0.070 -0.046
H16 -0.076 0.043 0.038
H17 0.027 0.015 -0.078
H18 0.012 -0.004 0.058
H19 -0.008 -0.007 -0.072
H20 -0.073 0.007 0.021
H21 -0.015 0.050 -0.045
H22 0.008 -0.044 -0.106
H23 -0.017 -0.015 -0.046
H24 0.066 -0.009 -0.065
H25 0.024 0.008 -0.115
H26 -0.018 0.054 0.022
H27 -0.003 0.078 0.031
H28 -0.019 -0.033 0.007
H29 0.076 -0.048 -0.055

Forces:
C1 -0.0078 0.0154 -0.0364
C2 0.0051 -0.0021 0.0243
C3 0.0268 -0.0153 -0.0258
C4 -0.0516 0.0140 0.0577
C5 0.0110 -0.0133 -0.0418
C6 0.0661 0.0542 -0.0116
C7 -0.0026 -0.0447 0.0172
C8 -0.0368 0.0103 -0.0133
C9 0.0497 0.0308 0.0065
O10 0.0111 0.0026 0.0068
O11 -0.0172 -0.0033 -0.0026
C12 -0.0253 0.0107 -0.0180
C13 0.0020 -0.0319 -0.0082
H14 -0.0010 -0.0034 0.0167
H15 -0.0041 0.0064 0.0042
H16 0.0045 -0.0042 -0.0116
H17 -0.0055 -0.0094 0.0079
H18 -0.0123 0.0005 -0.0096
H19 0.0038 -0.0031 -0.0002
H20 0.0164 0.0060 0.0132
H21 -0.0215 -0.0294 0.0137
H22 0.0115 0.0163 -0.0020
H23 0.0011 0.0077 -0.0028
H24 -0.0219 -0.0056 -0.0051
H25 -0.0182 -0.0247 0.0204
H26 0.0008 -0.0057 -0.0212
H27 0.0106 -0.0009 0.0099
H28 -0.0035 0.0105 -0.0020
H29 0.0086 0.0115 0.0138

Work:
C1 0.0011
C2 0.0001
C3 0.0013
C4 0.0040
C5 0.0013
C6 0.0062
C7 0.0021
C8 0.0011
C9 0.0013
O10 0.0001
O11 0.0000
C12 0.0011
C13 0.0009
H14 0.0003
H15 0.0003
H16 0.0005
H17 0.0005
H18 0.0004
H19 0.0000
H20 0.0004
H21 0.0009
H22 0.0002
H23 0.0000
H24 0.0005
H25 0.0015
H26 0.0004
H27 -0.0001
H28 0.0001
H29 0.0003

Sum of the work: 0.0268 hartree. Energy above the relaxed shape: 0.0275 hartree

Nc1ccc(/C(=C\c2ccncc2)C2CC2)cc1

Positions:
N1 7.382 -4.902 2.274
C2 5.476 -3.868 1.655
C3 3.969 -1.745 3.373
C4 1.565 -0.956 2.277
C5 0.124 -1.520 0.138
C6 -2.321 -0.671 0.137
C7 -2.680 2.052 -0.195
C8 -1.106 3.745 0.350
C9 1.497 4.221 -0.937
C10 3.100 6.083 -0.761
N11 1.830 8.294 0.115
C12 -0.256 8.444 1.058
C13 -1.761 6.008 1.347
C14 -4.366 -2.602 -0.653
C15 -6.666 -2.123 -1.979
C16 -4.789 -3.420 -3.316
C17 1.268 -3.830 -1.047
C18 3.950 -4.539 -0.678
H19 8.161 -5.600 0.450
H20 8.630 -3.874 3.048
H21 4.863 -1.007 4.785
H22 0.844 0.835 3.536
H23 -4.683 2.191 -0.355
H24 1.864 2.161 -1.767
H25 4.519 6.013 -1.751
H26 -0.870 9.820 2.401
H27 -3.576 6.615 2.284
H28 -3.882 -4.153 0.343
H29 -7.086 0.136 -2.639
H30 -8.119 -3.185 -1.023
H31 -3.973 -2.118 -4.906
H32 -5.102 -5.401 -3.820
H33 0.229 -4.544 -2.529
H34 4.293 -6.427 -1.790

Displacements:
N1 0.081 -0.105 -0.023
C2 0.491 -0.139 0.017
C3 0.034 0.045 0.284
C4 -0.017 -0.149 -0.219
C5 -0.069 0.196 -0.304
C6 0.016 0.011 0.301
C7 0.202 0.250 0.011
C8 0.013 -0.196 0.369
C9 0.202 0.278 0.153
C10 0.308 0.000 0.109
N11 -0.257 0.094 -0.200
C12 -0.023 0.243 -0.252
C13 0.121 -0.156 0.168
C14 -0.056 0.019 0.022
C15 0.127 -0.111 -0.086
C16 0.033 -0.009 0.061
C17 0.036 -0.139 -0.080
C18 0.354 0.135 -0.281
H19 -0.051 0.053 -0.415
H20 0.174 -0.239 -0.216
H21 -0.103 0.059 0.084
H22 0.043 0.146 -0.111
H23 0.165 -0.148 0.045
H24 -0.131 -0.143 0.319
H25 -0.145 -0.093 -0.052
H26 -0.067 -0.103 0.146
H27 0.165 0.314 0.266
H28 0.447 0.007 -0.330
H29 0.087 0.220 -0.206
H30 0.305 -0.130 0.226
H31 -0.126 0.244 -0.074
H32 0.004 -0.006 -0.059
H33 0.040 -0.087 0.020
H34 -0.073 -0.230 -0.265

Forces:
N1 0.1865 -0.1444 -0.0495
C2 -0.3133 0.1584 -0.0554
C3 -0.0530 -0.1051 -0.1903
C4 0.0454 0.0756 0.0881
C5 0.1085 -0.1101 0.0341
C6 -0.0652 0.0715 -0.0845
C7 -0.1306 -0.2500 -0.0064
C8 0.1635 0.2120 -0.0012
C9 -0.0570 -0.1694 0.0043
C10 -0.2036 0.0517 0.0920
N11 0.1544 0.0384 -0.0411
C12 -0.0806 -0.1045 0.0554
C13 -0.0341 0.0807 0.0244
C14 0.0799 0.0637 -0.0002
C15 -0.0891 0.0882 0.0254
C16 0.0495 0.0077 -0.0935
C17 0.0462 0.0697 0.0401
C18 -0.0387 -0.0267 0.0267
H19 -0.0070 0.0027 0.0590
H20 0.0472 0.0305 0.0386
H21 0.0439 0.0459 0.0871
H22 0.0102 -0.0468 -0.0301
H23 -0.0129 0.0268 0.0013
H24 0.0125 0.0512 0.0063
H25 0.1595 0.0143 -0.0916
H26 -0.0036 0.0274 -0.0101
H27 0.0107 -0.0270 -0.0095
H28 -0.0122 -0.0536 0.0445
H29 0.0072 -0.0720 0.0249
H30 -0.0180 0.0066 -0.0136
H31 -0.0090 -0.0345 0.0301
H32 0.0086 0.0077 0.0046
H33 -0.0150 -0.0255 -0.0332
H34 0.0092 0.0392 0.0232

Work:
N1 -0.0157
C2 0.0884
C3 0.0303
C4 0.0157
C5 0.0197
C6 0.0128
C7 0.0445
C8 0.0199
C9 0.0290
C10 0.0263
N11 0.0139
C12 0.0188
C13 0.0063
C14 0.0016
C15 0.0116
C16 0.0021
C17 0.0056
C18 0.0124
H19 0.0120
H20 0.0037
H21 -0.0028
H22 0.0015
H23 0.0030
H24 0.0035
H25 0.0098
H26 0.0020
H27 0.0046
H28 0.0103
H29 0.0102
H30 0.0047
H31 0.0048
H32 0.0001
H33 -0.0005
H34 0.0079

Sum of the work: 0.4182 hartree. Energy above the relaxed shape: 0.4207 hartree

CC(=O)/N=C\[SiH3]

Positions:
C1 -3.926 -1.906 -0.969
C2 -1.996 0.261 -0.732
O3 -0.798 1.707 -1.812
N4 -0.884 -0.157 1.905
C5 1.692 0.215 2.375
Si6 3.702 1.333 -0.155
H7 -3.821 -3.599 -0.636
H8 -4.563 -1.406 -3.151
H9 -5.747 -0.904 0.208
H10 1.840 0.102 4.229
H11 3.762 3.960 -0.443
H12 6.014 0.992 1.133
H13 3.589 -0.116 -2.142

Displacements:
C1 0.071 -0.331 0.147
C2 -0.215 0.216 -0.271
O3 0.032 0.140 0.072
N4 0.014 0.145 -0.160
C5 0.244 0.011 -0.031
Si6 -0.157 0.023 -0.125
H7 -0.293 -0.053 0.115
H8 -0.039 -0.102 -0.074
H9 -0.182 0.190 0.083
H10 -0.251 0.104 -0.124
H11 0.105 -0.087 0.016
H12 -0.301 0.180 -0.079
H13 -0.164 0.049 0.239

Forces:
C1 -0.1059 0.2941 -0.1068
C2 0.0420 -0.1303 0.1480
O3 0.0114 0.0795 -0.1054
N4 0.0439 0.0033 0.0277
C5 -0.1462 -0.0029 -0.0992
Si6 0.0195 0.0325 0.0651
H7 0.0344 -0.1782 0.0445
H8 0.0068 -0.0290 0.0496
H9 0.0487 -0.0348 -0.0294
H10 0.0262 -0.0086 0.0844
H11 -0.0085 0.0312 -0.0099
H12 0.0333 -0.0080 0.0058
H13 -0.0054 -0.0490 -0.0744

Work:
C1 0.0603
C2 0.0386
O3 -0.0020
N4 0.0017
C5 0.0163
Si6 0.0052
H7 -0.0022
H8 0.0005
H9 0.0090
H10 0.0090
H11 0.0019
H12 0.0060
H13 0.0096

Sum of the work: 0.1538 hartree. Energy above the relaxed shape: 0.1570 hartree

C/N=C/Cc1ccccc1

Positions:
C1 6.866 -0.045 -1.651
N2 5.038 0.833 0.192
C3 3.257 -0.472 0.815
C4 1.195 0.052 2.553
C5 -1.337 0.134 1.243
C6 -3.168 -1.705 1.675
C7 -5.472 -1.629 0.407
C8 -5.965 0.292 -1.311
C9 -4.144 2.137 -1.759
C10 -1.846 2.055 -0.493
H11 6.901 1.267 -3.236
H12 8.740 -0.028 -0.801
H13 6.456 -1.946 -2.359
H14 3.066 -2.516 -0.178
H15 1.665 1.882 3.366
H16 1.132 -1.341 4.075
H17 -2.795 -3.200 3.020
H18 -6.878 -3.067 0.766
H19 -7.752 0.354 -2.296
H20 -4.514 3.639 -3.093
H21 -0.425 3.482 -0.847

Displacements:
C1 0.000 0.000 0.000
N2 0.000 0.000 0.000
C3 0.017 0.185 0.090
C4 0.000 0.000 0.000
C5 0.000 0.000 0.000
C6 0.000 0.000 0.000
C7 0.000 0.000 0.000
C8 0.000 0.000 0.000
C9 0.000 0.000 0.000
C10 0.000 0.000 0.000
H11 0.000 0.000 0.000
H12 0.000 0.000 0.000
H13 0.000 0.000 0.000
H14 0.000 0.000 0.000
H15 0.000 0.000 0.000
H16 0.000 0.000 0.000
H17 0.000 0.000 0.000
H18 0.000 0.000 0.000
H19 0.000 0.000 0.000
H20 0.000 0.000 0.000
H21 0.000 0.000 0.000

Forces:
C1 -0.0032 0.0003 0.0029
N2 0.0537 0.0550 -0.0106
C3 -0.0363 -0.1116 -0.0338
C4 -0.0108 0.0195 0.0187
C5 0.0010 0.0002 -0.0022
C6 0.0007 0.0003 0.0004
C7 -0.0001 -0.0003 0.0005
C8 0.0001 0.0000 -0.0002
C9 0.0003 0.0004 0.0001
C10 -0.0002 -0.0009 0.0002
H11 -0.0005 0.0001 0.0007
H12 -0.0010 0.0001 0.0003
H13 -0.0017 -0.0007 0.0010
H14 0.0012 0.0344 0.0185
H15 -0.0059 0.0032 0.0060
H16 0.0024 -0.0003 -0.0022
H17 0.0001 -0.0003 0.0000
H18 0.0002 0.0002 0.0000
H19 -0.0002 0.0001 -0.0001
H20 -0.0001 0.0000 -0.0001
H21 0.0002 0.0003 -0.0002

Work:
C1 0.0000
N2 0.0000
C3 0.0122
C4 0.0000
C5 0.0000
C6 0.0000
C7 0.0000
C8 0.0000
C9 0.0000
C10 0.0000
H11 0.0000
H12 0.0000
H13 0.0000
H14 0.0000
H15 0.0000
H16 0.0000
H17 0.0000
H18 0.0000
H19 0.0000
H20 0.0000
H21 0.0000

Sum of the work: 0.0122 hartree. Energy above the relaxed shape: 0.0128 hartree